Reaction thermochemistry (computed, isolated molecules, 298.15 K, machine-learned potential, ±0.9 kcal/mol)

reaction                                                                                              type                                                            ΔH (kcal/mol)
Nc1c([N+](=O)[O-])[nH]c2cc(S)ccc12 + O -> Nc1c[nH]c2cc(S)ccc12 + O[N+](=O)[O-]                        reverse of the nitration of the aromatic ring with nitric acid  36.5
Nc1c[nH]c2cc([N+](=O)[O-])cc([N+](=O)[O-])c12 + O -> Nc1c[nH]c2cc([N+](=O)[O-])ccc12 + O[N+](=O)[O-]  reverse of the nitration of the aromatic ring with nitric acid  27.9
Nc1ccc2c(-c3ccccc3Cl)c[nH]c2c1 + Cl -> Nc1ccc2c(-c3ccccc3)c[nH]c2c1 + ClCl                            reverse of the chlorination of the aromatic ring                28.2
Nc1ccc2c(C(=O)O)c(Cl)[nH]c2c1 + Cl -> Nc1ccc2c(C(=O)O)c[nH]c2c1 + ClCl                                reverse of the chlorination of the aromatic ring                25.5
Nc1ccc2c(C(F)(F)F)c[nH]c2c1Cl + Cl -> Nc1ccc2c(C(F)(F)F)c[nH]c2c1 + ClCl                              reverse of the chlorination of the aromatic ring                31.0
Nc1ccc2c(C3CC3)c([N+](=O)[O-])[nH]c2c1 + O -> Nc1ccc2c(C3CC3)c[nH]c2c1 + O[N+](=O)[O-]                reverse of the nitration of the aromatic ring with nitric acid  31.7